Enthalpies of isomers of C12H17ClO2S (computed, isolated molecules, 298.15 K, ±1.1 kJ/mol)

isomer	ΔH relative to the lowest isomer listed (kJ/mol)
C#C[C@H]1CC[C@H]1[C@H](OCCO)[C@H]1SC[C@@H]1Cl	7
C#C[C@H]1CC[C@@H]1[C@H](OCCO)[C@@H]1SC[C@H]1Cl	0
C#C[C@H]1CC[C@H]1[C@H](OCCO)[C@@H]1SC[C@H]1Cl	5
C#C[C@H]1CC[C@H]1[C@@H](OCCO)[C@@H]1SC[C@@H]1Cl	22